## Proton affinities (calculated, isolated molecules, 298.15 K, ±2 kJ/mol)

### CS(=O)(=O)CCOO

ion formed	atom	proton affinity (kJ/mol)
CS(=O)(=[OH+])CCOO	O	837

### Cc1cccc(C=CCS)c1

ion formed	atom	proton affinity (kJ/mol)
Cc1cccc(C=CC[SH2+])c1	S	810

### COCC(=O)OOC

ion formed	atom	proton affinity (kJ/mol)
COCC(=[OH+])OOC	O	838
COOC(=O)C[OH+]C	O	815
COCC(=O)[OH+]OC	O	750

### CCC1CCC1C(=O)OC

ion formed	atom	proton affinity (kJ/mol)
CCC1CCC1C(=[OH+])OC	O	850

### CCc1cccc(C(=O)C[N+](=O)[O-])c1

ion formed	atom	proton affinity (kJ/mol)
CCc1cccc(C(=[OH+])C[N+](=O)[O-])c1	O	815

### CC(=N)OCNC(C)=O

ion formed	atom	proton affinity (kJ/mol)
CC(=[NH2+])OCNC(C)=O	N	976
CC(=N)OCNC(C)=[OH+]	O	903

### CC(Br)CC(N)=O

ion formed	atom	proton affinity (kJ/mol)
CC(Br)CC(N)=[OH+]	O	882

### N#Cc1ccc(C(O)C=CC(=O)[SiH3])cc1

ion formed	atom	proton affinity (kJ/mol)
N#Cc1ccc(C(O)C=CC(=[OH+])[SiH3])cc1	O	851
[NH+]#Cc1ccc(C(O)C=CC(=O)[SiH3])cc1	N	819

### FCN=Cc1ccc(F)cc1

ion formed	atom	proton affinity (kJ/mol)
FC[NH+]=Cc1ccc(F)cc1	N	903

### c1csc(C2COO2)c1

ion formed	atom	proton affinity (kJ/mol)
c1csc(C2C[OH+]O2)c1	O	763

### c1cnnc(C2CC2)c1

ion formed	atom	proton affinity (kJ/mol)
c1cn[nH+]c(C2CC2)c1	N	945
c1c[nH+]nc(C2CC2)c1	N	939

### CS(=O)(=O)CSCCc1ccccc1

ion formed	atom	proton affinity (kJ/mol)
CS(=O)(=[OH+])CSCCc1ccccc1	O	844
CS(=O)(=O)C[SH+]CCc1ccccc1	S	839